# Conformers of CN[C@@H]1NC[C@H](P(C)C)[C@@H]1[Si](C)(C)C, calculated (gas phase, atoms numbered as in the SMILES, hydrogens last, machine-learned potential, ±0.1 kcal/mol)

| conformer | shape | ΔE (kcal/mol) |
| --- | --- | --- |
| 1 | C1-N2-C3-N4 -63°; C5-C6-P7-C8 56°; C6-C10-Si11-C12 60° | 0.00 |
| 2 | C1-N2-C3-N4 -68°; C5-C6-P7-C8 -41°; C6-C10-Si11-C12 -61° | 0.53 |
| 3 | C1-N2-C3-N4 -165°; C5-C6-P7-C8 64°; C6-C10-Si11-C12 -52° | 0.82 |
| 4 | C1-N2-C3-N4 -67°; C5-C6-P7-C8 165°; C6-C10-Si11-C12 -167° | 0.96 |
| 5 | C1-N2-C3-N4 -72°; C5-C6-P7-C8 58°; C6-C10-Si11-C12 -170° | 1.88 |